## Computed heats of reaction (isolated molecules, 298.15 K, from a machine-learned potential, ±4 kJ/mol)

reaction,type,heat of reaction (kJ/mol)
CC(C1CCCCC1)C1(NC(=O)c2ccccc2)CN1 + chlorine (ClCl) = CC(C1CCCCC1)C1(NC(=O)c2ccccc2)NC1Cl + hydrogen chloride (Cl),chlorination of a saturated carbon,-122
CC(C1CCCCC1)C1(NC(=O)c2ccccc2)CN1 + chlorine (ClCl) = CC(C1CCCCC1)C1(NC(=O)c2cccc(Cl)c2)CN1 + hydrogen chloride (Cl),chlorination of the aromatic ring,-123
CC(C1CCCCC1)C1(NC(=O)c2ccccc2)CN1 + methane (C) = methylcyclohexane (CC1CCCCC1) + CCC1(NC(=O)c2ccccc2)CN1,exchange of groups with methane,9
CC(C1CCCCCS1)N(O)C1CSCSC1 + chlorine (ClCl) = CC(C1CCCCCS1)N(O)C1(Cl)CSCSC1 + hydrogen chloride (Cl),chlorination of a saturated carbon,-146
CC(C1CCCCCS1)N(O)C1CSCSC1 + methane (C) = CC1CCCCCS1 + CCN(O)C1CSCSC1,exchange of groups with methane,12
CC(C1CCCCCS1)N(O)C1CSCSC1 + chlorine (ClCl) = CC(C1SCCCCC1Cl)N(O)C1CSCSC1 + hydrogen chloride (Cl),chlorination of a saturated carbon,-119
CC(C1CCCc2[nH]ccc2C1)n1cncn1 + methane (C) = ethane (CC) + c1ncn(CC2CCCc3[nH]ccc3C2)n1,exchange of groups with methane,11
CC(C1CCCc2[nH]ccc2C1)n1cncn1 + chlorine (ClCl) = CC(C1CCCc2[nH]c(Cl)cc2C1)n1cncn1 + hydrogen chloride (Cl),chlorination of the aromatic ring,-114
CC(C1CCCc2[nH]ccc2C1)n1cncn1 + chlorine (ClCl) = CC(C1CCCc2[nH]ccc2C1)n1ncnc1Cl + hydrogen chloride (Cl),chlorination of the aromatic ring,-113
CC(C1CCCc2[nH]ccc2C1)n1cncn1 + nitric acid (O[N+](=O)[O-]) = CC(C1CCCc2[nH]ccc2C1)n1cnc([N+](=O)[O-])n1 + water (O),nitration of the aromatic ring with nitric acid,-103
CC(C1CCCc2cccc(C(F)(F)F)c2C1)n1cnnc1 + methane (C) = Cc1cccc2c1CC(C(C)n1cnnc1)CCC2 + fluoroform (FC(F)F),exchange of groups with methane,19
CC(C1CCCc2cccc(C(F)(F)F)c2C1)n1cnnc1 + nitric acid (O[N+](=O)[O-]) = CC(C1CCCc2cccc(C(F)(F)F)c2C1)n1cnnc1[N+](=O)[O-] + water (O),nitration of the aromatic ring with nitric acid,-90
CC(C1CCCc2cccc(C(F)(F)F)c2C1)n1cnnc1 + chlorine (ClCl) = CC(C1Cc2c(cccc2C(F)(F)F)CCC1Cl)n1cnnc1 + hydrogen chloride (Cl),chlorination of a saturated carbon,-131
CC(C1CCCc2cccc(C(F)(F)F)c2C1)n1cnnc1 + nitric acid (O[N+](=O)[O-]) = CC(C1CCCc2cc([N+](=O)[O-])cc(C(F)(F)F)c2C1)n1cnnc1 + water (O),nitration of the aromatic ring with nitric acid,-121